Geometry and vibrations, computed (gas phase, Å, at the energy minimum)

N#CCCC(=O)CC#N, C6H6N2O

Vibrational wavenumbers, cm⁻¹: 33, 55, 80, 122, 201, 257, 342, 351, 365, 450, 494, 556, 644, 751, 807, 884, 951, 977, 1018, 1062, 1152, 1199, 1240, 1268, 1306, 1372, 1405, 1451, 1457, 1472, 1792, 2301, 2301, 3052, 3060, 3082, 3096, 3134, 3136
Zero-point energy: 69.6 kcal/mol
Entropy at 298.15 K (vibrations below 60 cm^-1 counted as 60): 403.3 J/(mol K)
Rotational constants (GHz): 3.424, 0.865, 0.794

15
C6H6N2O
N 3.27 -0.90 0.53
C 2.37 -0.32 0.95
C 1.22 0.45 1.43
C 0.17 0.62 0.33
C -0.50 -0.69 -0.01
O -0.40 -1.68 0.67
C -1.33 -0.74 -1.30
C -1.99 0.52 -1.61
N -2.49 1.54 -1.82
H 1.57 1.42 1.76
H 0.79 -0.07 2.28
H -0.60 1.31 0.66
H 0.60 1.05 -0.57
H -0.64 -0.99 -2.11
H -2.05 -1.54 -1.21

N#CCCC(=O)CC(N)=O, C6H8N2O2

Vibrational wavenumbers, cm⁻¹: 22, 41, 68, 79, 174, 216, 297, 325, 361, 380, 443, 464, 532, 548, 590, 671, 706, 792, 859, 880, 905, 976, 1017, 1045, 1108, 1146, 1177, 1237, 1263, 1344, 1370, 1385, 1406, 1444, 1459, 1471, 1624, 1768, 1775, 2302, 3038, 3046, 3080, 3096, 3126, 3133, 3560, 3710
Zero-point energy: 87.9 kcal/mol
Entropy at 298.15 K (vibrations below 60 cm^-1 counted as 60): 427.5 J/(mol K)
Rotational constants (GHz): 3.397, 0.601, 0.567

18
C6H8N2O2
N 2.10 3.20 -0.14
C 1.80 2.40 0.64
C 1.44 1.36 1.60
C 1.19 0.03 0.90
C -0.07 0.03 0.07
O -0.90 0.91 0.19
C -0.20 -1.11 -0.91
C -1.60 -1.64 -1.22
N -2.58 -0.72 -1.29
O -1.76 -2.83 -1.43
H 0.54 1.68 2.13
H 2.25 1.27 2.32
H 1.08 -0.77 1.65
H 2.04 -0.25 0.28
H 0.22 -0.75 -1.85
H 0.40 -1.96 -0.60
H -2.43 0.20 -0.91
H -3.52 -1.06 -1.43